Proton affinities, calculated (gas phase, 298.15 K, ±0.5 kcal/mol):

CC(=O)OCNS(=O)(=O)CCN:

ion formed: atom; proton affinity (kcal/mol)
CC(=O)OCNS(=O)(=O)CC[NH3+]: N; 228.2

COc1c[nH]nc1Cl:

COc1c[nH][nH+]c1Cl: N; 211.1
C[OH+]c1c[nH]nc1Cl: O; 182.5